## Computed heats of reaction (isolated molecules, 298.15 K, ±0.9 kcal/mol)

| reaction | heat of reaction (kcal/mol) |
| --- | --- |
| CCc1cccc(C(=O)COC(C)=O)c1 + water, O -> acetic acid, CC(=O)O + CCc1cccc(C(=O)CO)c1 | 0.3 |
| CCc1cccc(C(=O)COC(C)=O)c1 + hydrogen cyanide, C#N -> CCc1cccc(C(O)(C#N)COC(C)=O)c1 | -10.1 |
| CCc1cccc(C(=O)COC)c1 + hydrogen cyanide, C#N -> CCc1cccc(C(O)(C#N)COC)c1 | -11.7 |
| CCc1cccc(C(=O)COC)c1 + chlorine, ClCl -> COCC(=O)c1cccc(C(C)Cl)c1 + hydrogen chloride, Cl | -29.9 |
| CCc1cccc(C(=O)CS(C)(=O)=O)c1 + nitric acid, O[N+](=O)[O-] -> CCc1cc(C(=O)CS(C)(=O)=O)ccc1[N+](=O)[O-] + water, O | -26.8 |
| CCc1cccc(C(=O)CS(C)(=O)=O)c1 + chlorine, ClCl -> CCc1cccc(C(=O)CS(=O)(=O)CCl)c1 + hydrogen chloride, Cl | -22.4 |
| CCc1cccc(C(=O)CSC)c1 + chlorine, ClCl -> CCc1cccc(C(=O)CSC)c1Cl + hydrogen chloride, Cl | -26.0 |
| CCc1cccc(C(=O)CSC)c1 + hydrogen cyanide, C#N -> CCc1cccc(C(O)(C#N)CSC)c1 | -9.7 |
| CN(C)CC(=O)c1cccc(Br)c1 + nitric acid, O[N+](=O)[O-] -> CN(C)CC(=O)c1cccc(Br)c1[N+](=O)[O-] + water, O | -21.7 |
| CN(C)CC(=O)c1cccc(Br)c1 + methane, C -> CN(C)CC=O + Cc1cccc(Br)c1 | 9.5 |
| CN(C)CC(=O)c1cccc(C(=O)O)c1 + methanol, CO -> COC(=O)c1cccc(C(=O)CN(C)C)c1 + water, O | -5.0 |
| CN(C)CC(=O)c1cccc(C(=O)O)c1 + chlorine, ClCl -> CN(C)CC(=O)c1cccc(C(=O)O)c1Cl + hydrogen chloride, Cl | -20.1 |
| CN(C)CC(=O)c1cccc(C(C)(C)C)c1 + chlorine, ClCl -> CN(C)CC(=O)c1cc(Cl)cc(C(C)(C)C)c1 + hydrogen chloride, Cl | -29.5 |
| CN(C)CC(=O)c1cccc(C(C)(C)C)c1 + water, O -> CN(C)CC(O)(O)c1cccc(C(C)(C)C)c1 | -6.6 |
| CN(C)CC(=O)c1cccc(C(F)(F)F)c1 + hydrogen cyanide, C#N -> CN(C)CC(O)(C#N)c1cccc(C(F)(F)F)c1 | -11.4 |
| CN(C)CC(=O)c1cccc(C(F)(F)F)c1 + methane, C -> Cc1cccc(C(=O)CN(C)C)c1 + fluoroform, FC(F)F | 5.1 |